# Reaction energies, computed (gas phase, 298.15 K, from a machine-learned potential, ±0.6 kcal/mol)

reaction: type; heat of reaction (kcal/mol)
- CS(=O)(=O)CNCO + ClCl -> CS(=O)(=O)CNC(O)Cl + Cl: chlorination of a saturated carbon; -31.6
- CS(=O)(=O)CNCO -> CS(=O)(=O)CNC=O + [H][H]: loss of hydrogen from the alcohol; 4.0
- CS(=O)(=O)CNCO + ClCl -> CS(=O)(=O)C(Cl)NCO + Cl: chlorination of a saturated carbon; -26.2
- NCCC(=O)Nc1cccc(C2CC2)c1 + O[N+](=O)[O-] -> NCCC(=O)Nc1ccc([N+](=O)[O-])c(C2CC2)c1 + O: nitration of the aromatic ring with nitric acid; -30.0
- NCCC(=O)Nc1cccc(C2CC2)c1 + C -> CCCN + O=CNc1cccc(C2CC2)c1: exchange of groups with methane; 10.5
- NCCC(=O)Nc1cccc(C2CC2)c1 + O -> NCCC(=O)O + Nc1cccc(C2CC2)c1: hydrolysis of the C(=O)-N bond; 2.6
- NCCC(=O)Nc1cccc(C2CC2)c1 + C -> CC(=O)Nc1cccc(C2CC2)c1 + CCN: exchange of groups with methane; 4.6
- CC=C=CC(C)=O + NO -> CC=C=CC(C)=NO + O: oxime formation; -11.2
- CC=C=CC(C)=O + Br -> CCC(Br)=CC(C)=O: addition of hydrogen bromide to the C=C bond; -25.0
- CC=C=CC(C)=O + CO -> CC=C=CC(C)(O)OC: addition of methanol to the carbonyl group; -4.8
- CC=C=CC(C)=O + Br -> CC=C(Br)CC(C)=O: addition of hydrogen bromide to the C=C bond; -24.9